Effects of one substituent, calculated (isolated molecules, 298.15 K, from a machine-learned potential, ±0.6 kcal/mol)

Loss of hydrogen from the alcohol

substituent: molecule, product, reaction enthalpy (kcal/mol)
tert-butyl: CC(C)(C)C(CO)Cc1ccc(F)cc1, CC(C)(C)C(C=O)Cc1ccc(F)cc1 + [H][H], 16.0
H: OCCCc1ccc(F)cc1, O=CCCc1ccc(F)cc1 + [H][H], 17.1
phenyl: OCC(Cc1ccc(F)cc1)c1ccccc1, O=CC(Cc1ccc(F)cc1)c1ccccc1 + [H][H], 17.5
benzyl: OCC(Cc1ccccc1)Cc1ccc(F)cc1, O=CC(Cc1ccccc1)Cc1ccc(F)cc1 + [H][H], 18.0
amino: NC(CO)Cc1ccc(F)cc1, NC(C=O)Cc1ccc(F)cc1 + [H][H], 19.6
methoxycarbonyl: COC(=O)C(CO)Cc1ccc(F)cc1, COC(=O)C(C=O)Cc1ccc(F)cc1 + [H][H], 21.2
chloro: OCC(Cl)Cc1ccc(F)cc1, O=CC(Cl)Cc1ccc(F)cc1 + [H][H], 21.8

Oxime formation with NO

chloromethyl: NC(=O)CC(=O)CCl, NC(=O)CC(CCl)=NO + O, -13.7
carbamoyl: NC(=O)CC(=O)C(N)=O, NC(=O)CC(=NO)C(N)=O + O, -13.6
H: NC(=O)CC=O, NC(=O)CC=NO + O, -13.4
carboxymethyl: NC(=O)CC(=O)CC(=O)O, NC(=O)CC(CC(=O)O)=NO + O, -12.9
fluoromethyl: NC(=O)CC(=O)CF, NC(=O)CC(CF)=NO + O, -12.3
2-hydroxyethyl: NC(=O)CC(=O)CCO, NC(=O)CC(CCO)=NO + O, -11.2

Proton affinity

substituent: molecule, product, proton affinity (kcal/mol)
chloro: O=C(Cl)C(=O)CCl, O=C(CCl)C(=[OH+])Cl, 171.1
H: O=CC(=O)CCl, O=C(C=[OH+])CCl, 174.9
carboxy: O=C(O)C(=O)C(=O)CCl, O=C(O)C(=[OH+])C(=O)CCl, 175.8
hydroxy: O=C(O)C(=O)CCl, O=C(CCl)C(O)=[OH+], 180.4
isopropenyl: C=C(C)C(=O)C(=O)CCl, C=C(C)C(=[OH+])C(=O)CCl, 190.7
trimethylsilyl: C[Si](C)(C)C(=O)C(=O)CCl, C[Si](C)(C)C(=[OH+])C(=O)CCl, 194.0
phenyl: O=C(CCl)C(=O)c1ccccc1, O=C(CCl)C(=[OH+])c1ccccc1, 196.3
dimethylamino: CN(C)C(=O)C(=O)CCl, CN(C)C(=[OH+])C(=O)CCl, 207.3